Electron affinities of radicals (computed, isolated molecules, 298.15 K, ±2 kJ/mol)

radical                        anion                           electron affinity (kJ/mol)
C=C[CH]C(=O)N(C)Cc1ccc(N)cc1   C=C[CH-]C(=O)N(C)Cc1ccc(N)cc1   161.6
C=C[CH]C(=O)N(C)CSC            C=C[CH-]C(=O)N(C)CSC            169.4
C=C[CH]C(=O)N(C)CS             C=C[CH-]C(=O)N(C)CS             169.8
C=C[CH]C(=O)N(C)COC(C)=O       C=C[CH-]C(=O)N(C)COC(C)=O       182.4
C=CCC(=O)N(C)Cc1ccc([NH])cc1   C=CCC(=O)N(C)Cc1ccc([NH-])cc1   182.5
C=C[CH]C(=O)N(C)C[N+](=O)[O-]  C=C[CH-]C(=O)N(C)C[N+](=O)[O-]  203.4
C=C[CH]C(=O)N(C)CS(C)(=O)=O    C=C[CH-]C(=O)N(C)CS(C)(=O)=O    209.1
[CH2]C(=O)OCN(C)C(=O)CC=C      C=CCC(=O)N(C)COC([CH2-])=O      219.9
C=CCC(=O)N(C)[CH]S(C)(=O)=O    C=CCC(=O)N(C)[CH-]S(C)(=O)=O    228.8
C=CCC(=O)N(C)C[S]              C=CCC(=O)N(C)C[S-]              254.5